Calculated positions (Å), relaxed molecules. Atoms in the order of the SMILES, hydrogens last

atom x y z
F1 4.232 3.250 -3.699
C2 3.354 2.578 -2.936
C3 3.192 1.220 -3.143
C4 2.285 0.532 -2.347
C5 1.548 1.188 -1.356
C6 0.591 0.446 -0.508
C7 -0.211 -0.566 -1.045
C8 -1.108 -1.262 -0.250
C9 -1.235 -0.964 1.110
C10 -2.189 -1.688 1.936
C11 -3.080 -2.687 1.679
C12 -3.749 -2.962 2.912
C13 -3.217 -2.114 3.824
O14 -2.266 -1.331 3.250
C15 -0.435 0.044 1.651
C16 0.464 0.736 0.851
C17 1.741 2.561 -1.183
C18 2.643 3.265 -1.970
H19 3.774 0.720 -3.902
H20 2.166 -0.534 -2.482
H21 -0.147 -0.795 -2.100
H22 -1.724 -2.033 -0.693
H23 -3.243 -3.168 0.731
H24 -4.521 -3.688 3.092
H25 -3.395 -1.944 4.869
H26 -0.514 0.279 2.703
H27 1.091 1.497 1.294
H28 1.162 3.091 -0.439
H29 2.793 4.328 -1.849

SMILES: Fc1ccc(-c2ccc(-c3ccco3)cc2)cc1

atom x y z
C1 0.816 2.382 -2.988
S2 1.381 0.782 -2.406
O3 2.687 1.012 -1.734
C4 0.139 0.628 -1.096
C5 0.381 -0.584 -0.188
N6 1.558 -0.327 0.626
C7 0.517 -1.809 -1.019
N8 0.611 -2.788 -1.630
C9 -0.858 -0.776 0.694
C10 -1.236 0.341 1.690
C11 -1.684 -0.766 2.671
C12 -0.806 -1.764 1.880
H13 -0.197 2.290 -3.377
H14 0.866 3.094 -2.168
H15 1.494 2.678 -3.785
H16 -0.831 0.547 -1.589
H17 0.181 1.528 -0.481
H18 1.867 -1.175 1.083
H19 2.317 0.013 0.043
H20 -1.706 -1.019 0.050
H21 -0.337 0.842 2.046
H22 -1.973 1.076 1.374
H23 -2.742 -0.994 2.557
H24 -1.459 -0.626 3.724
H25 0.193 -1.813 2.311
H26 -1.179 -2.770 1.713

SMILES: C[S@@](=O)C[C@](N)(C#N)C1CCC1

atom x y z
C1 3.100 0.003 -0.655
C2 2.133 -0.956 -0.021
O3 1.804 -2.012 -0.510
N4 1.707 -0.564 1.263
C5 0.503 -0.197 1.464
C6 -0.547 -0.061 0.456
C7 -1.768 0.352 0.808
C8 -2.928 0.538 -0.127
C9 -2.586 0.302 -1.528
N10 -2.293 0.119 -2.631
H11 3.399 -0.372 -1.627
H12 3.969 0.122 -0.011
H13 2.633 0.983 -0.757
H14 0.225 0.053 2.486
H15 -0.316 -0.308 -0.573
H16 -1.977 0.574 1.848
H17 -3.319 1.554 -0.035
H18 -3.742 -0.132 0.151

SMILES: CC(=O)/N=C\C=C\CC#N